# Deprotonation enthalpies, computed (isolated molecules, 298.15 K, ±0.02 eV)

## NCc1cccc(C(=O)OCBr)c1

{"ion_formed": "[NH-]Cc1cccc(C(=O)OCBr)c1", "atom": "N", "deprotonation_enthalpy_ev": 16.626}

## NCc1cccc(C(=O)OCC(=O)O)c1

{"ion_formed": "NCc1cccc(C(=O)OCC(=O)[O-])c1", "atom": "O", "deprotonation_enthalpy_ev": 14.537}
{"ion_formed": "NCc1cccc(C(=O)O[CH-]C(=O)O)c1", "atom": "C", "deprotonation_enthalpy_ev": 15.572}
{"ion_formed": "[NH-]Cc1cccc(C(=O)OCC(=O)O)c1", "atom": "N", "deprotonation_enthalpy_ev": 16.596}

## NCc1cccc(C(=O)OCC(F)(F)F)c1

{"ion_formed": "[NH-]Cc1cccc(C(=O)OCC(F)(F)F)c1", "atom": "N", "deprotonation_enthalpy_ev": 16.642}

## NCc1cccc(C(=O)OCC(N)=O)c1

{"ion_formed": "[NH-]C(=O)COC(=O)c1cccc(CN)c1", "atom": "N", "deprotonation_enthalpy_ev": 15.208}
{"ion_formed": "NCc1cccc(C(=O)O[CH-]C(N)=O)c1", "atom": "C", "deprotonation_enthalpy_ev": 16.040}
{"ion_formed": "[NH-]Cc1cccc(C(=O)OCC(N)=O)c1", "atom": "N", "deprotonation_enthalpy_ev": 16.389}

## NCc1cccc(C(=O)OCC=O)c1

{"ion_formed": "NCc1cccc(C(=O)O[CH-]C=O)c1", "atom": "C", "deprotonation_enthalpy_ev": 15.275}
{"ion_formed": "[NH-]Cc1cccc(C(=O)OCC=O)c1", "atom": "N", "deprotonation_enthalpy_ev": 16.526}

## NCc1cccc(C(=O)OCCl)c1

{"ion_formed": "[NH-]Cc1cccc(C(=O)OCCl)c1", "atom": "N", "deprotonation_enthalpy_ev": 16.666}

## NCc1cccc(C(=O)OCO)c1

{"ion_formed": "[NH-]Cc1cccc(C(=O)OCO)c1", "atom": "N", "deprotonation_enthalpy_ev": 16.604}

## NCc1cccc(C(=O)OCS)c1

{"ion_formed": "NCc1cccc(C(=O)OC[S-])c1", "atom": "S", "deprotonation_enthalpy_ev": 14.875}
{"ion_formed": "[NH-]Cc1cccc(C(=O)OCS)c1", "atom": "N", "deprotonation_enthalpy_ev": 16.675}